**Molecules in contact, computed (gas phase, best geometry found, against the relaxed molecules far apart, ±0.4 kJ/mol)**

| pair | interaction energy (kJ/mol) | closest contact |
| --- | --- | --- |
| C#CCl with ethane, CC | -6 | C···H 2.99 Å |
| FC[C@@H](F)CS with hydrogen cyanide, C#N | -14 | H···N 2.73 Å |
| dimethyl sulfide, CSC with acetone, CC(C)=O | -17 | H···O 2.52 Å |
| N#CCC(F)F with fluoroform, FC(F)F | -19 | N···H 2.56 Å |
| CC(C)CCCl with chloroform, ClC(Cl)Cl | -20 | H···H 2.43 Å |
| CC(=O)[C@@H](C)Br with furan, c1ccoc1 | -20 | H···C 2.63 Å |
| CC[C@@H]1CC1=O with toluene, Cc1ccccc1 | -23 | O···H 2.67 Å |
| propionic acid, CCC(=O)O with toluene, Cc1ccccc1 | -23 | O···H 2.55 Å |
| methanol, CO with sulfur dioxide, O=S=O | -24 | O···S 2.68 Å |
| O=CB(O)O with aniline, Nc1ccccc1 | -28 | H···N 1.83 Å |
| SC#CCCl with toluene, Cc1ccccc1 | -29 | H···C 2.70 Å |
| CO[SiH2][S@@](C)=O with chloroform, ClC(Cl)Cl | -33 | O···H 2.02 Å |